Conformers (computed, isolated molecules, atoms numbered as in the SMILES, hydrogens last, ±0.4 kJ/mol)

**C=C(C)[C@](N)(C#N)CN**

{"conformer": "1", "shape": "C1-C2-C4-N5 -18°; C2-C4-N5-H15 -69°; C2-C4-C8-N9 178°; C4-C8-N9-H19 -80°", "delta_e_kj_per_mol": 0.0}
{"conformer": "2", "shape": "C1-C2-C4-N5 -17°; C2-C4-N5-H15 -175°; C2-C4-C8-N9 -61°; C4-C8-N9-H19 65°", "delta_e_kj_per_mol": 2.6}
{"conformer": "3", "shape": "C1-C2-C4-N5 -21°; C2-C4-N5-H15 -57°; C2-C4-C8-N9 178°; C4-C8-N9-H19 -57°", "delta_e_kj_per_mol": 5.0}
{"conformer": "4", "shape": "C1-C2-C4-N5 108°; C2-C4-N5-H15 -179°; C2-C4-C8-N9 58°; C4-C8-N9-H19 -175°", "delta_e_kj_per_mol": 7.0}
{"conformer": "5", "shape": "C1-C2-C4-N5 -124°; C2-C4-N5-H15 172°; C2-C4-C8-N9 -179°; C4-C8-N9-H19 -79°", "delta_e_kj_per_mol": 7.0}

**OO[C@H]1C[C@H](F)CO1**

{"conformer": "1", "shape": "H9-O1-O2-C3 68°; O1-O2-C3-C4 177°", "delta_e_kj_per_mol": 0.0}
{"conformer": "2", "shape": "H9-O1-O2-C3 -94°; O1-O2-C3-C4 -59°", "delta_e_kj_per_mol": 5.1}
{"conformer": "3", "shape": "H9-O1-O2-C3 -109°; O1-O2-C3-C4 -52°", "delta_e_kj_per_mol": 8.4}
{"conformer": "4", "shape": "H9-O1-O2-C3 -122°; O1-O2-C3-C4 178°", "delta_e_kj_per_mol": 8.4}

**CCOC(=O)c1cccc(C(N)=O)c1**

{"conformer": "1", "shape": "C1-C2-O3-C4 -179°; C2-O3-C4-O5 0°; O3-C4-C6-C7 3°; C9-C10-C11-N12 164°; C10-C11-N12-H23 -18°", "delta_e_kj_per_mol": 0.0}
{"conformer": "2", "shape": "C1-C2-O3-C4 -82°; C2-O3-C4-O5 -1°; O3-C4-C6-C7 -4°; C9-C10-C11-N12 -165°; C10-C11-N12-H23 173°", "delta_e_kj_per_mol": 0.6}
{"conformer": "3", "shape": "C1-C2-O3-C4 -179°; C2-O3-C4-O5 0°; O3-C4-C6-C7 -179°; C9-C10-C11-N12 162°; C10-C11-N12-H23 -21°", "delta_e_kj_per_mol": 1.2}
{"conformer": "4", "shape": "C1-C2-O3-C4 82°; C2-O3-C4-O5 1°; O3-C4-C6-C7 178°; C9-C10-C11-N12 -163°; C10-C11-N12-H23 172°", "delta_e_kj_per_mol": 1.8}
{"conformer": "5", "shape": "C1-C2-O3-C4 180°; C2-O3-C4-O5 0°; O3-C4-C6-C7 180°; C9-C10-C11-N12 -20°; C10-C11-N12-H23 -22°", "delta_e_kj_per_mol": 2.7}

**C=C[C@H](OC#N)C1CCC1**

{"conformer": "1", "shape": "C1-C2-C3-O4 -114°; C2-C3-O4-C5 66°; C2-C3-C7-C8 -69°", "delta_e_kj_per_mol": 0.0}
{"conformer": "2", "shape": "C1-C2-C3-O4 -112°; C2-C3-O4-C5 69°; C2-C3-C7-C8 172°", "delta_e_kj_per_mol": 0.9}
{"conformer": "3", "shape": "C1-C2-C3-O4 -118°; C2-C3-O4-C5 -66°; C2-C3-C7-C8 -176°", "delta_e_kj_per_mol": 1.1}
{"conformer": "4", "shape": "C1-C2-C3-O4 -126°; C2-C3-O4-C5 164°; C2-C3-C7-C8 -172°", "delta_e_kj_per_mol": 3.0}
{"conformer": "5", "shape": "C1-C2-C3-O4 -121°; C2-C3-O4-C5 -62°; C2-C3-C7-C8 -63°", "delta_e_kj_per_mol": 6.0}

**C=C(C)/C=C/OC[SiH3]**

{"conformer": "1", "shape": "C1-C2-C4-C5 -180°; C4-C5-O6-C7 0°; C5-O6-C7-Si8 180°", "delta_e_kj_per_mol": 0.0}
{"conformer": "2", "shape": "C1-C2-C4-C5 -179°; C4-C5-O6-C7 0°; C5-O6-C7-Si8 -81°", "delta_e_kj_per_mol": 5.9}
{"conformer": "3", "shape": "C1-C2-C4-C5 180°; C4-C5-O6-C7 -170°; C5-O6-C7-Si8 -178°", "delta_e_kj_per_mol": 7.8}
{"conformer": "4", "shape": "C1-C2-C4-C5 41°; C4-C5-O6-C7 1°; C5-O6-C7-Si8 179°", "delta_e_kj_per_mol": 11.0}
{"conformer": "5", "shape": "C1-C2-C4-C5 180°; C4-C5-O6-C7 163°; C5-O6-C7-Si8 -77°", "delta_e_kj_per_mol": 11.3}

**C=C(C)/C=C\OC[SiH3]**

{"conformer": "1", "shape": "C1-C2-C4-C5 179°; C4-C5-O6-C7 171°; C5-O6-C7-Si8 177°", "delta_e_kj_per_mol": 0.0}
{"conformer": "2", "shape": "C1-C2-C4-C5 179°; C4-C5-O6-C7 168°; C5-O6-C7-Si8 -79°", "delta_e_kj_per_mol": 3.8}
{"conformer": "3", "shape": "C1-C2-C4-C5 -177°; C4-C5-O6-C7 -164°; C5-O6-C7-Si8 81°", "delta_e_kj_per_mol": 3.8}
{"conformer": "4", "shape": "C1-C2-C4-C5 0°; C4-C5-O6-C7 -177°; C5-O6-C7-Si8 -176°", "delta_e_kj_per_mol": 4.2}
{"conformer": "5", "shape": "C1-C2-C4-C5 -5°; C4-C5-O6-C7 -169°; C5-O6-C7-Si8 81°", "delta_e_kj_per_mol": 7.7}